Enthalpies of homolysis of C=CCC=NC[N+](=O)[O-], calculated (isolated molecules, 298.15 K, ±0.5 kcal/mol)

bond,radicals formed,enthalpy of homolysis (kcal/mol)
C-N,[CH2]N=CCC=C + O=[N+][O-],48.0
C-N,C=CCC=[N] + [CH2][N+](=O)[O-],73.9
C-C,[CH2]C=C (allyl radical) + [CH]=NC[N+](=O)[O-],77.8
C-H,C=C[CH]C=NC[N+](=O)[O-] + [H] (hydrogen atom),80.1
C-H,C=CCC=N[CH][N+](=O)[O-] + [H] (hydrogen atom),86.6
C-C,[CH]=C (vinyl radical) + [CH2]C=NC[N+](=O)[O-],89.9
C-H,C=CC[C]=NC[N+](=O)[O-] + [H] (hydrogen atom),98.6
C-H,C=[C]CC=NC[N+](=O)[O-] + [H] (hydrogen atom),108.3
C-H,[CH]=CCC=NC[N+](=O)[O-] + [H] (hydrogen atom),111.4